# Deprotonation enthalpies (calculated, gas phase, 298.15 K, from a machine-learned potential, ±0.03 eV)

## CC(=O)NCNC(=O)c1cccc(C(F)(F)F)c1

ion formed	atom	deprotonation enthalpy (eV)
CC(=O)NC[N-]C(=O)c1cccc(C(F)(F)F)c1	N	14.684
CC(=O)[N-]CNC(=O)c1cccc(C(F)(F)F)c1	N	14.909
[CH2-]C(=O)NCNC(=O)c1cccc(C(F)(F)F)c1	C	15.645

## CC(CCS)c1ccccc1

ion formed	atom	deprotonation enthalpy (eV)
CC(CC[S-])c1ccccc1	S	15.173